# Bond lengths and angles (calculated, gas phase, atoms numbered as in the SMILES, hydrogens last)

## C=C[C@@H](O/C=C\Br)c1cccs1

bond,length (Å)
C1=C2,1.330
C2-C3,1.500
C3-O4,1.428
O4-C5,1.351
C5=C6,1.330
C6-Br7,1.875
C3-C8,1.500
C8:C9,1.368
C9:C10,1.422
C10:C11,1.365
C11:S12,1.712
S12:C8,1.719

angle,value (degrees)
C1-C2-C3,124.7
C2-C3-O4,107.7
C2-C3-C8,112.1
O4-C3-C8,112.2
C3-O4-C5,115.3
O4-C5-C6,122.4
C5-C6-Br7,122.4
C3-C8-C9,127.1
C3-C8-S12,121.7
C9-C8-S12,111.2
C8-C9-C10,112.9
C9-C10-C11,112.0
C10-C11-S12,112.1
C11-S12-C8,91.9

## O=C(c1nc[nH]n1)[C@@H]1CC[C@@H]([C@@H](O)c2ccccc2)C1

bond,length (Å)
O1=C2,1.210
C2-C3,1.495
C3:N4,1.366
N4:C5,1.314
C5:N6,1.346
N6:N7,1.342
C2-C8,1.512
C8-C9,1.538
C9-C10,1.530
C10-C11,1.526
C11-C12,1.518
C12-O13,1.425
C12-C14,1.508
C14:C15,1.392
C15:C16,1.392
C16:C17,1.390
C17:C18,1.392
C18:C19,1.389
C11-C20,1.529
N7:C3,1.325
C20-C8,1.556
C19:C14,1.396

angle,value (degrees)
O1-C2-C3,120.2
O1-C2-C8,124.4
C3-C2-C8,115.3
C2-C3-N4,123.1
C2-C3-N7,122.2
N4-C3-N7,114.7
C3-N4-C5,102.8
N4-C5-N6,109.8
C5-N6-N7,110.8
N6-N7-C3,102.0
C2-C8-C9,113.0
C2-C8-C20,109.0
C9-C8-C20,105.8
C8-C9-C10,105.5

## O=C(c1nc[nH]n1)[C@@H]1CC[C@@H]([C@H](O)c2ccccc2)C1

bond,length (Å)
O1=C2,1.209
C2-C3,1.492
C3:N4,1.364
N4:C5,1.312
C5:N6,1.348
N6:N7,1.343
C2-C8,1.511
C8-C9,1.561
C9-C10,1.530
C10-C11,1.526
C11-C12,1.516
C12-O13,1.426
C12-C14,1.508
C14:C15,1.396
C15:C16,1.389
C16:C17,1.392
C17:C18,1.389
C18:C19,1.392
C11-C20,1.528
N7:C3,1.327
C20-C8,1.535
C19:C14,1.392

angle,value (degrees)
O1-C2-C3,120.0
O1-C2-C8,123.9
C3-C2-C8,116.0
C2-C3-N4,123.7
C2-C3-N7,121.5
N4-C3-N7,114.7
C3-N4-C5,102.7
N4-C5-N6,110.2
C5-N6-N7,110.3
N6-N7-C3,102.1
C2-C8-C9,108.9
C2-C8-C20,112.2
C9-C8-C20,105.8
C8-C9-C10,105.0

## CSC/N=C/Cc1ccccc1

bond,length (Å)
C1-S2,1.799
S2-C3,1.803
C3-N4,1.448
N4=C5,1.270
C5-C6,1.499
C6-C7,1.511
C7:C8,1.392
C8:C9,1.393
C9:C10,1.389
C10:C11,1.393
C11:C12,1.389
C12:C7,1.396

angle,value (degrees)
C1-S2-C3,99.0
S2-C3-N4,111.2
C3-N4-C5,116.3
N4-C5-C6,121.5
C5-C6-C7,109.5
C6-C7-C8,121.5
C6-C7-C12,119.5
C8-C7-C12,119.0
C7-C8-C9,120.6
C8-C9-C10,120.1
C9-C10-C11,119.7
C10-C11-C12,120.1
C11-C12-C7,120.6

## CSC/N=C\Cc1ccccc1

bond,length (Å)
C1-S2,1.802
S2-C3,1.808
C3-N4,1.454
N4=C5,1.272
C5-C6,1.510
C6-C7,1.508
C7:C8,1.396
C8:C9,1.390
C9:C10,1.392
C10:C11,1.390
C11:C12,1.392
C12:C7,1.393

angle,value (degrees)
C1-S2-C3,98.8
S2-C3-N4,112.9
C3-N4-C5,119.2
N4-C5-C6,129.5
C5-C6-C7,109.9
C6-C7-C8,119.9
C6-C7-C12,121.1
C8-C7-C12,119.0
C7-C8-C9,120.4
C8-C9-C10,120.2
C9-C10-C11,119.7
C10-C11-C12,120.0
C11-C12-C7,120.6

## CO/C(Cc1ccccc1)=N/CO

bond,length (Å)
C1-O2,1.427
O2-C3,1.349
C3-C4,1.507
C4-C5,1.511
C5:C6,1.396
C6:C7,1.389
C7:C8,1.392
C8:C9,1.389
C9:C10,1.392
C3=N11,1.266
N11-C12,1.441
C12-O13,1.407
C10:C5,1.392

angle,value (degrees)
C1-O2-C3,115.5
O2-C3-C4,110.8
O2-C3-N11,120.8
C4-C3-N11,128.4
C3-C4-C5,111.5
C4-C5-C6,120.1
C4-C5-C10,121.0
C6-C5-C10,119.0
C5-C6-C7,120.5
C6-C7-C8,120.2
C7-C8-C9,119.7
C8-C9-C10,120.1
C9-C10-C5,120.6
C3-N11-C12,120.0